# Calculated enthalpies of homolysis (isolated molecules, 298.15 K, machine-learned potential, ±0.019 eV)

## C#CC1CCN1

bond: radicals formed; enthalpy of homolysis (eV)
C-C: [C]#C + [CH]1CCN1; 5.238
C-H: [C]#CC1CCN1 + hydrogen atom ([H]); 5.740
C-H: C#C[C]1CCN1 + hydrogen atom ([H]); 3.586
C-H: C#CC1[CH]CN1 + hydrogen atom ([H]); 4.450
C-H: C#CC1C[CH]N1 + hydrogen atom ([H]); 4.111
N-H: C#CC1CC[N]1 + hydrogen atom ([H]); 4.143

## C1CC(C2CC2)N1

C-C: [CH]1CCN1 + [CH]1CC1; 4.197
C-H: [CH]1CC(C2CC2)N1 + hydrogen atom ([H]); 4.085
C-H: [CH]1CNC1C1CC1 + hydrogen atom ([H]); 4.416
C-H: C1C[C](C2CC2)N1 + hydrogen atom ([H]); 4.010
C-H: C1CC([C]2CC2)N1 + hydrogen atom ([H]); 4.634
C-H: [CH]1CC1C1CCN1 + hydrogen atom ([H]); 4.731
N-H: C1CC(C2CC2)[N]1 + hydrogen atom ([H]); 4.098

## C1CNC1

C-H: [CH]1CNC1 + hydrogen atom ([H]); 4.388
C-H: [CH]1CCN1 + hydrogen atom ([H]); 4.117
N-H: C1C[N]C1 + hydrogen atom ([H]); 4.065

## C=C(C)C1CCN1

C-C: C=[C]C1CCN1 + methyl radical ([CH3]); 4.353
C-C: C=[C]C + [CH]1CCN1; 4.177
C-H: [CH]=C(C)C1CCN1 + hydrogen atom ([H]); 4.870
C-H: [CH2]C(=C)C1CCN1 + hydrogen atom ([H]); 3.845
C-H: C=C(C)[C]1CCN1 + hydrogen atom ([H]); 3.482
C-H: C=C(C)C1[CH]CN1 + hydrogen atom ([H]); 4.426
C-H: C=C(C)C1C[CH]N1 + hydrogen atom ([H]); 4.084
N-H: C=C(C)C1CC[N]1 + hydrogen atom ([H]); 4.111

## C=CC1CCN1

C-C: vinyl radical ([CH]=C) + [CH]1CCN1; 4.252
C-H: [CH]=CC1CCN1 + hydrogen atom ([H]); 4.817
C-H: C=[C]C1CCN1 + hydrogen atom ([H]); 4.711
C-H: C=C[C]1CCN1 + hydrogen atom ([H]); 3.417
C-H: C=CC1[CH]CN1 + hydrogen atom ([H]); 4.426
C-H: C=CC1C[CH]N1 + hydrogen atom ([H]); 4.086
N-H: C=CC1CC[N]1 + hydrogen atom ([H]); 4.120

## CC(=O)CC1CCN1

C-C: methyl radical ([CH3]) + O=[C]CC1CCN1; 3.680
C-C: acetyl radical (C[C]=O) + [CH2]C1CCN1; 3.657
C-C: [CH2]C(C)=O + [CH]1CCN1; 3.597
C-H: [CH2]C(=O)CC1CCN1 + hydrogen atom ([H]); 4.181
C-H: CC(=O)[CH]C1CCN1 + hydrogen atom ([H]); 4.040
C-H: CC(=O)C[C]1CCN1 + hydrogen atom ([H]); 4.043
C-H: CC(=O)CC1[CH]CN1 + hydrogen atom ([H]); 4.419
C-H: CC(=O)CC1C[CH]N1 + hydrogen atom ([H]); 4.079
N-H: CC(=O)CC1CC[N]1 + hydrogen atom ([H]); 4.130

## CC(=O)OC1CCN1

C-C: methyl radical ([CH3]) + O=[C]OC1CCN1; 4.091
C-O: acetyl radical (C[C]=O) + [O]C1CCN1; 4.266
C-O: CC([O])=O + [CH]1CCN1; 3.994
C-H: [CH2]C(=O)OC1CCN1 + hydrogen atom ([H]); 4.273
C-H: CC(=O)O[C]1CCN1 + hydrogen atom ([H]); 4.169
C-H: CC(=O)OC1[CH]CN1 + hydrogen atom ([H]); 4.475
C-H: CC(=O)OC1C[CH]N1 + hydrogen atom ([H]); 4.126
N-H: CC(=O)OC1CC[N]1 + hydrogen atom ([H]); 4.278

## CC1CCN1

C-C: methyl radical ([CH3]) + [CH]1CCN1; 3.795
C-H: [CH2]C1CCN1 + hydrogen atom ([H]); 4.384
C-H: C[C]1CCN1 + hydrogen atom ([H]); 4.036
C-H: CC1[CH]CN1 + hydrogen atom ([H]); 4.412
C-H: CC1C[CH]N1 + hydrogen atom ([H]); 4.075
N-H: CC1CC[N]1 + hydrogen atom ([H]); 4.089